Conformers of O/N=C(/S)Cc1ccncc1, computed (gas phase, atoms numbered as in the SMILES, hydrogens last, from a machine-learned potential, ±0.1 kcal/mol):

conformer	shape	ΔE (kcal/mol)
1	H12-O1-N2-C3 -176°; N2-C3-S4-H13 2°; N2-C3-C5-C6 -98°; C3-C5-C6-C7 -114°	0.00
2	H12-O1-N2-C3 176°; N2-C3-S4-H13 -3°; N2-C3-C5-C6 97°; C3-C5-C6-C7 135°	0.08
3	H12-O1-N2-C3 -177°; N2-C3-S4-H13 5°; N2-C3-C5-C6 -89°; C3-C5-C6-C7 92°	0.09

19
O/N=C(/S)Cc1ccncc1 conformer 1, 0.00 kcal/mol
O 2.90 -0.62 -0.04
N 2.65 0.76 0.07
C 1.55 0.99 0.68
S 1.05 2.66 0.87
C 0.61 -0.03 1.24
C -0.53 -0.32 0.29
C -1.84 0.01 0.61
C -2.85 -0.26 -0.31
N -2.64 -0.82 -1.50
C -1.37 -1.13 -1.80
C -0.30 -0.90 -0.95
H 3.77 -0.63 -0.44
H 2.08 3.18 0.19
H 1.18 -0.94 1.43
H 0.21 0.34 2.19
H -2.08 0.47 1.56
H -3.88 -0.01 -0.07
H -1.21 -1.58 -2.77
H 0.71 -1.18 -1.25

19
O/N=C(/S)Cc1ccncc1 conformer 2, 0.08 kcal/mol
O 0.64 0.36 -2.87
N 1.80 0.44 -2.07
C 1.52 0.89 -0.90
S 2.83 1.03 0.26
C 0.17 1.30 -0.40
C -0.50 0.20 0.39
C -1.15 0.47 1.59
C -1.77 -0.57 2.27
N -1.79 -1.84 1.84
C -1.16 -2.08 0.69
C -0.52 -1.12 -0.07
H 1.00 0.08 -3.71
H 3.76 0.51 -0.55
H -0.44 1.57 -1.26
H 0.28 2.18 0.23
H -1.17 1.47 2.00
H -2.28 -0.38 3.21
H -1.18 -3.11 0.35
H -0.03 -1.38 -1.00

19
O/N=C(/S)Cc1ccncc1 conformer 3, 0.09 kcal/mol
O 0.49 2.17 1.73
N 1.53 1.23 1.85
C 1.73 0.62 0.74
S 2.98 -0.62 0.69
C 0.99 0.85 -0.55
C -0.23 -0.03 -0.64
C -1.47 0.40 -0.18
C -2.56 -0.46 -0.27
N -2.50 -1.70 -0.78
C -1.30 -2.10 -1.21
C -0.15 -1.32 -1.16
H 0.49 2.56 2.60
H 3.26 -0.56 1.99
H 1.66 0.64 -1.38
H 0.70 1.90 -0.59
H -1.59 1.38 0.25
H -3.54 -0.14 0.07
H -1.26 -3.10 -1.62
H 0.78 -1.71 -1.53